Bonds broken and formed (calculated, gas phase, 298.15 K, bond dissociation enthalpies in kJ/mol, ±3 kJ/mol):

Cc1ccc(CCC(Br)C2CC2)cc1 + Cl (hydrogen chloride) -> Cc1ccc(CC(Cl)C(Br)C2CC2)cc1 + [H][H] (hydrogen): ΔH 60.4 kJ/mol
  broken: C-H in Cc1ccc(CCC(Br)C2CC2)cc1 398.9, Cl-H in Cl (hydrogen chloride) 431.1
  formed: C-Cl in Cc1ccc(CC(Cl)C(Br)C2CC2)cc1 334.2, H-H in [H][H] (hydrogen) 435.4